Bond lengths and angles (computed, gas phase, atoms numbered as in the SMILES, hydrogens last)

FC(F)[C@@H]1C=CCC[C@@H]1c1cccs1:

bond: length (Å)
F1-C2: 1.362
C2-F3: 1.362
C2-C4: 1.511
C4-C5: 1.505
C5=C6: 1.335
C6-C7: 1.499
C7-C8: 1.526
C8-C9: 1.534
C9-C10: 1.505
C10:C11: 1.369
C11:C12: 1.421
C12:C13: 1.363
C13:S14: 1.713
C9-C4: 1.538
S14:C10: 1.728

angle: value (degrees)
F1-C2-F3: 106.7
F1-C2-C4: 109.6
F3-C2-C4: 109.8
C2-C4-C5: 111.1
C2-C4-C9: 111.8
C5-C4-C9: 112.0
C4-C5-C6: 123.0
C5-C6-C7: 123.7
C6-C7-C8: 112.2
C7-C8-C9: 113.1
C8-C9-C10: 113.9
C8-C9-C4: 108.4
C10-C9-C4: 114.1
C9-C10-C11: 125.1

FC(F)[C@@H]1C=CCC[C@H]1c1cccs1:

bond: length (Å)
F1-C2: 1.361
C2-F3: 1.361
C2-C4: 1.512
C4-C5: 1.504
C5=C6: 1.333
C6-C7: 1.500
C7-C8: 1.523
C8-C9: 1.530
C9-C10: 1.498
C10:C11: 1.368
C11:C12: 1.423
C12:C13: 1.364
C13:S14: 1.714
C9-C4: 1.535
S14:C10: 1.725

angle: value (degrees)
F1-C2-F3: 106.8
F1-C2-C4: 110.6
F3-C2-C4: 110.2
C2-C4-C5: 111.0
C2-C4-C9: 110.6
C5-C4-C9: 111.7
C4-C5-C6: 123.2
C5-C6-C7: 123.5
C6-C7-C8: 111.7
C7-C8-C9: 110.8
C8-C9-C10: 112.5
C8-C9-C4: 109.1
C10-C9-C4: 112.5
C9-C10-C11: 127.8

CC(=O)C[C@@H]1CO1:

bond: length (Å)
C1-C2: 1.501
C2=O3: 1.212
C2-C4: 1.519
C4-C5: 1.510
C5-C6: 1.459
C6-O7: 1.438
O7-C5: 1.430

angle: value (degrees)
C1-C2-O3: 122.6
C1-C2-C4: 116.9
O3-C2-C4: 120.5
C2-C4-C5: 111.1
C4-C5-C6: 122.8
C4-C5-O7: 116.3
C6-C5-O7: 59.7
C5-C6-O7: 59.2
C6-O7-C5: 61.2